Calculated enthalpies of isomers of C7H10BrN (gas phase, 298.15 K, ±0.008 eV)

isomer: ΔH relative to the lowest isomer listed (eV)
- C=CC(C=C)N/C=C\Br: 0.000
- C=CC(C=C)N/C=C/Br: 0.136